Computed conformers (isolated molecules, atoms numbered as in the SMILES, hydrogens last, machine-learned potential, ±0.1 kcal/mol):

**CC(=O)Nc1cccc(S(C)(=O)=O)c1**

conformer	shape	energy above the lowest (kcal/mol)
1	C1-C2-N4-C5 177°; C2-N4-C5-C6 5°; C8-C9-S10-C11 -81°	0.00
2	C1-C2-N4-C5 -180°; C2-N4-C5-C6 -2°; C8-C9-S10-C11 82°	0.04
3	C1-C2-N4-C5 179°; C2-N4-C5-C6 -161°; C8-C9-S10-C11 105°	0.62
4	C1-C2-N4-C5 -2°; C2-N4-C5-C6 -140°; C8-C9-S10-C11 -89°	3.03
5	C1-C2-N4-C5 -2°; C2-N4-C5-C6 6°; C8-C9-S10-C11 -87°	4.57

**CC(=O)Nc1cccc(S)c1**

conformer	shape	energy above the lowest (kcal/mol)
1	C1-C2-N4-C5 -179°; C2-N4-C5-C6 178°; C8-C9-S10-H19 179°	0.00
2	C1-C2-N4-C5 -175°; C2-N4-C5-C6 176°; C8-C9-S10-H19 -178°	0.03
3	C1-C2-N4-C5 179°; C2-N4-C5-C6 -178°; C8-C9-S10-H19 -179°	0.08
4	C1-C2-N4-C5 -177°; C2-N4-C5-C6 -2°; C8-C9-S10-H19 1°	0.48
5	C1-C2-N4-C5 2°; C2-N4-C5-C6 135°; C8-C9-S10-H19 5°	2.90

**CC(=O)Nc1cccc([N+](=O)[O-])c1**

conformer	shape	energy above the lowest (kcal/mol)
1	C1-C2-N4-C5 -178°; C2-N4-C5-C6 -2°; C8-C9-N10-O11 0°	0.00
2	C1-C2-N4-C5 176°; C2-N4-C5-C6 -176°; C8-C9-N10-O11 -178°	0.92
3	C1-C2-N4-C5 0°; C2-N4-C5-C6 -180°; C8-C9-N10-O11 0°	4.07
4	C1-C2-N4-C5 1°; C2-N4-C5-C6 0°; C8-C9-N10-O11 -179°	4.69

**CC(=O)Oc1cccc(-c2ccc(Cl)cc2)c1**

conformer	shape	energy above the lowest (kcal/mol)
1	C1-C2-O4-C5 -180°; C2-O4-C5-C6 -129°; C8-C9-C10-C11 -39°	0.00
2	C1-C2-O4-C5 -180°; C2-O4-C5-C6 67°; C8-C9-C10-C11 142°	0.38
3	C1-C2-O4-C5 -178°; C2-O4-C5-C6 -57°; C8-C9-C10-C11 -142°	0.42
4	C1-C2-O4-C5 -180°; C2-O4-C5-C6 108°; C8-C9-C10-C11 -38°	0.50

**CC(=O)Oc1cccc(C(C)=O)c1**

conformer	shape	energy above the lowest (kcal/mol)
1	C1-C2-O4-C5 -180°; C2-O4-C5-C6 129°; C8-C9-C10-C11 -177°	0.00
2	C1-C2-O4-C5 -179°; C2-O4-C5-C6 -57°; C8-C9-C10-C11 0°	0.01
3	C1-C2-O4-C5 -1°; C2-O4-C5-C6 99°; C8-C9-C10-C11 3°	4.28
4	C1-C2-O4-C5 2°; C2-O4-C5-C6 87°; C8-C9-C10-C11 176°	4.42

**CC(=O)Oc1cccc(N(C)C)c1**

conformer	shape	energy above the lowest (kcal/mol)
1	C1-C2-O4-C5 -179°; C2-O4-C5-C6 -120°; C8-C9-N10-C11 -165°	0.00
2	C1-C2-O4-C5 -179°; C2-O4-C5-C6 72°; C8-C9-N10-C11 -17°	0.04
3	C1-C2-O4-C5 180°; C2-O4-C5-C6 -61°; C8-C9-N10-C11 -18°	0.14
4	C1-C2-O4-C5 180°; C2-O4-C5-C6 -76°; C8-C9-N10-C11 -164°	0.16
5	C1-C2-O4-C5 0°; C2-O4-C5-C6 -91°; C8-C9-N10-C11 -163°	3.10